## Computed deprotonation enthalpies (gas phase, 298.15 K, ±0.6 kcal/mol)

### CC(C)(C)CC(=O)c1cccc(C=O)c1

ion formed                       atom  deprotonation enthalpy (kcal/mol)
CC(C)(C)[CH-]C(=O)c1cccc(C=O)c1  C     350.5

### CC(C)(C)CC(=O)c1cccc(Cl)c1

ion formed                      atom  deprotonation enthalpy (kcal/mol)
CC(C)(C)[CH-]C(=O)c1cccc(Cl)c1  C     352.8